Bond dissociation enthalpies, computed (isolated molecules, 298.15 K, from a machine-learned potential, ±0.5 kcal/mol):

FC(F)(F)On1ccnn1

bond	radicals formed	bond dissociation enthalpy (kcal/mol)
C-F	fluorine atom ([F]) + F[C](F)On1ccnn1	127.9
C-O	F[C](F)F + [O]n1ccnn1	74.1
N-O	[O]C(F)(F)F + C1=CN=N[N]1	62.9
C-H	FC(F)(F)On1[c]cnn1 + hydrogen atom ([H])	123.0
C-H	FC(F)(F)On1c[c]nn1 + hydrogen atom ([H])	119.8

N#CC1CC1C=Cc1ccco1

bond	radicals formed	bond dissociation enthalpy (kcal/mol)
C-C	[C]#N + [CH]1CC1C=Cc1ccco1	129.4
C-C	N#CC1[CH]C1 + [CH]=Cc1ccco1	113.1
C-C	[CH]=CC1CC1C#N + [c]1ccco1	127.8
C-H	N#C[C]1CC1C=Cc1ccco1 + hydrogen atom ([H])	103.3
C-H	N#CC1[CH]C1C=Cc1ccco1 + hydrogen atom ([H])	109.4
C-H	N#CC1C[C]1C=Cc1ccco1 + hydrogen atom ([H])	90.0
C-H	N#CC1CC1[C]=Cc1ccco1 + hydrogen atom ([H])	109.4
C-H	N#CC1CC1C=[C]c1ccco1 + hydrogen atom ([H])	105.7
C-H	N#CC1CC1C=Cc1[c]cco1 + hydrogen atom ([H])	120.7
C-H	N#CC1CC1C=Cc1c[c]co1 + hydrogen atom ([H])	120.6
C-H	N#CC1CC1C=Cc1cc[c]o1 + hydrogen atom ([H])	120.3

CCC1CCCC(c2ccccc2)O1

bond	radicals formed	bond dissociation enthalpy (kcal/mol)
C-C	methyl radical ([CH3]) + [CH2]C1CCCC(c2ccccc2)O1	90.9
C-C	ethyl radical ([CH2]C) + [CH]1CCCC(c2ccccc2)O1	88.1
C-C	CCC1CCC[CH]O1 + phenyl radical ([c]1ccccc1)	100.6
C-H	[CH2]CC1CCCC(c2ccccc2)O1 + hydrogen atom ([H])	101.5
C-H	C[CH]C1CCCC(c2ccccc2)O1 + hydrogen atom ([H])	99.9
C-H	CC[C]1CCCC(c2ccccc2)O1 + hydrogen atom ([H])	95.4
C-H	CCC1[CH]CCC(c2ccccc2)O1 + hydrogen atom ([H])	100.6
C-H	CCC1C[CH]CC(c2ccccc2)O1 + hydrogen atom ([H])	98.9
C-H	CCC1CC[CH]C(c2ccccc2)O1 + hydrogen atom ([H])	100.9
C-H	CCC1CCC[C](c2ccccc2)O1 + hydrogen atom ([H])	85.0
C-H	CCC1CCCC(c2[c]cccc2)O1 + hydrogen atom ([H])	112.2
C-H	CCC1CCCC(c2c[c]ccc2)O1 + hydrogen atom ([H])	112.3
C-H	CCC1CCCC(c2cc[c]cc2)O1 + hydrogen atom ([H])	112.8